Conformers of CC(=O)C[P@@](C)c1ncn[nH]1 (calculated, gas phase, atoms numbered as in the SMILES, hydrogens last, ±0.1 kcal/mol)

| conformer | shape | energy above the lowest (kcal/mol) |
| --- | --- | --- |
| 1 | C1-C2-C4-P5 -93°; C2-C4-P5-C6 177°; C4-P5-C7-N8 -149°; hydrogen bond N11-H···O3 1.96 Å | 0.00 |
| 2 | C1-C2-C4-P5 -146°; C2-C4-P5-C6 178°; C4-P5-C7-N8 -123°; hydrogen bond N11-H···O3 2.05 Å | 0.93 |
| 3 | C1-C2-C4-P5 101°; C2-C4-P5-C6 -31°; C4-P5-C7-N8 162°; hydrogen bond N11-H···O3 1.90 Å | 1.32 |
| 4 | C1-C2-C4-P5 175°; C2-C4-P5-C6 73°; C4-P5-C7-N8 -43° | 2.83 |